Computed bond dissociation enthalpies (gas phase, 298.15 K, some bonds left out, ±2 kJ/mol)

FC(F)(F)c1nsc(Oc2ccccc2)n1

{"bond": "C-O", "radicals_formed": "[O]c1nc(C(F)(F)F)ns1 + [c]1ccccc1", "bond_dissociation_enthalpy_kj_per_mol": 341}
{"bond": "C-O", "radicals_formed": "FC(F)(F)c1n[c]sn1 + [O]c1ccccc1", "bond_dissociation_enthalpy_kj_per_mol": 350}
{"bond": "C-C", "radicals_formed": "F[C](F)F + [c]1nsc(Oc2ccccc2)n1", "bond_dissociation_enthalpy_kj_per_mol": 446}
{"bond": "C-H", "radicals_formed": "FC(F)(F)c1nsc(Oc2c[c]ccc2)n1 + [H]", "bond_dissociation_enthalpy_kj_per_mol": 474}
{"bond": "C-H", "radicals_formed": "FC(F)(F)c1nsc(Oc2cc[c]cc2)n1 + [H]", "bond_dissociation_enthalpy_kj_per_mol": 475}
{"bond": "C-H", "radicals_formed": "FC(F)(F)c1nsc(Oc2[c]cccc2)n1 + [H]", "bond_dissociation_enthalpy_kj_per_mol": 477}
{"bond": "C-F", "radicals_formed": "[F] + F[C](F)c1nsc(Oc2ccccc2)n1", "bond_dissociation_enthalpy_kj_per_mol": 497}

COC(=O)c1ncccc1OC(C)=O

{"bond": "C-O", "radicals_formed": "COC(=O)c1ncccc1[O] + C[C]=O", "bond_dissociation_enthalpy_kj_per_mol": 335}
{"bond": "C-O", "radicals_formed": "[CH3] + CC(=O)Oc1cccnc1C([O])=O", "bond_dissociation_enthalpy_kj_per_mol": 366}
{"bond": "C-C", "radicals_formed": "COC(=O)c1ncccc1O[C]=O + [CH3]", "bond_dissociation_enthalpy_kj_per_mol": 403}
{"bond": "C-H", "radicals_formed": "[CH2]C(=O)Oc1cccnc1C(=O)OC + [H]", "bond_dissociation_enthalpy_kj_per_mol": 415}
{"bond": "C-H", "radicals_formed": "[CH2]OC(=O)c1ncccc1OC(C)=O + [H]", "bond_dissociation_enthalpy_kj_per_mol": 415}
{"bond": "C-C", "radicals_formed": "CO[C]=O + CC(=O)Oc1[c]nccc1", "bond_dissociation_enthalpy_kj_per_mol": 417}
{"bond": "C-O", "radicals_formed": "C[O] + CC(=O)Oc1cccnc1[C]=O", "bond_dissociation_enthalpy_kj_per_mol": 418}
{"bond": "C-O", "radicals_formed": "COC(=O)c1[c]cccn1 + CC([O])=O", "bond_dissociation_enthalpy_kj_per_mol": 418}
{"bond": "C-H", "radicals_formed": "COC(=O)c1n[c]ccc1OC(C)=O + [H]", "bond_dissociation_enthalpy_kj_per_mol": 452}
{"bond": "C-H", "radicals_formed": "COC(=O)c1nc[c]cc1OC(C)=O + [H]", "bond_dissociation_enthalpy_kj_per_mol": 474}
{"bond": "C-H", "radicals_formed": "COC(=O)c1ncc[c]c1OC(C)=O + [H]", "bond_dissociation_enthalpy_kj_per_mol": 479}

N#Cc1c[nH]cn1

{"bond": "N-H", "radicals_formed": "N#CC1=C[N]C=N1 + [H]", "bond_dissociation_enthalpy_kj_per_mol": 414}
{"bond": "C-H", "radicals_formed": "N#Cc1c[nH][c]n1 + [H]", "bond_dissociation_enthalpy_kj_per_mol": 493}
{"bond": "C-H", "radicals_formed": "N#Cc1[c][nH]cn1 + [H]", "bond_dissociation_enthalpy_kj_per_mol": 510}
{"bond": "C-C", "radicals_formed": "[C]#N + [c]1c[nH]cn1", "bond_dissociation_enthalpy_kj_per_mol": 578}

C=CN1CCC(N(C)C)CC1

{"bond": "C-N", "radicals_formed": "C=CN1CCC([N]C)CC1 + [CH3]", "bond_dissociation_enthalpy_kj_per_mol": 321}
{"bond": "C-N", "radicals_formed": "C=CN1CC[CH]CC1 + C[N]C", "bond_dissociation_enthalpy_kj_per_mol": 327}
{"bond": "C-H", "radicals_formed": "C=CN1[CH]CC(N(C)C)CC1 + [H]", "bond_dissociation_enthalpy_kj_per_mol": 381}
{"bond": "C-H", "radicals_formed": "C=CN1CC[C](N(C)C)CC1 + [H]", "bond_dissociation_enthalpy_kj_per_mol": 385}
{"bond": "C-H", "radicals_formed": "[CH2]N(C)C1CCN(C=C)CC1 + [H]", "bond_dissociation_enthalpy_kj_per_mol": 388}
{"bond": "C-N", "radicals_formed": "[CH]=C + CN(C)C1CC[N]CC1", "bond_dissociation_enthalpy_kj_per_mol": 406}
{"bond": "C-H", "radicals_formed": "C=CN1C[CH]C(N(C)C)CC1 + [H]", "bond_dissociation_enthalpy_kj_per_mol": 419}
{"bond": "C-H", "radicals_formed": "C=[C]N1CCC(N(C)C)CC1 + [H]", "bond_dissociation_enthalpy_kj_per_mol": 448}
{"bond": "C-H", "radicals_formed": "[CH]=CN1CCC(N(C)C)CC1 + [H]", "bond_dissociation_enthalpy_kj_per_mol": 475}

O=[N+]([O-])c1ccc(-c2ncccn2)cc1

{"bond": "C-N", "radicals_formed": "O=[N+][O-] + [c]1ccc(-c2ncccn2)cc1", "bond_dissociation_enthalpy_kj_per_mol": 308}
{"bond": "C-H", "radicals_formed": "O=[N+]([O-])c1ccc(-c2n[c]ccn2)cc1 + [H]", "bond_dissociation_enthalpy_kj_per_mol": 446}
{"bond": "C-H", "radicals_formed": "O=[N+]([O-])c1c[c]c(-c2ncccn2)cc1 + [H]", "bond_dissociation_enthalpy_kj_per_mol": 480}
{"bond": "C-H", "radicals_formed": "O=[N+]([O-])c1ccc(-c2nc[c]cn2)cc1 + [H]", "bond_dissociation_enthalpy_kj_per_mol": 481}
{"bond": "C-H", "radicals_formed": "O=[N+]([O-])c1[c]cc(-c2ncccn2)cc1 + [H]", "bond_dissociation_enthalpy_kj_per_mol": 483}
{"bond": "C-C", "radicals_formed": "O=[N+]([O-])c1cc[c]cc1 + [c]1ncccn1", "bond_dissociation_enthalpy_kj_per_mol": 495}

CC(C)(C)C1CCCC(O[N+](=O)[O-])C1

{"bond": "N-O", "radicals_formed": "CC(C)(C)C1CCCC([O])C1 + O=[N+][O-]", "bond_dissociation_enthalpy_kj_per_mol": 178}
{"bond": "C-C", "radicals_formed": "C[C](C)C + O=[N+]([O-])OC1C[CH]CCC1", "bond_dissociation_enthalpy_kj_per_mol": 350}
{"bond": "C-O", "radicals_formed": "CC(C)(C)C1C[CH]CCC1 + [O][N+](=O)[O-]", "bond_dissociation_enthalpy_kj_per_mol": 358}
{"bond": "C-C", "radicals_formed": "[CH3] + C[C](C)C1CCCC(O[N+](=O)[O-])C1", "bond_dissociation_enthalpy_kj_per_mol": 359}
{"bond": "C-H", "radicals_formed": "CC(C)(C)[C]1CCCC(O[N+](=O)[O-])C1 + [H]", "bond_dissociation_enthalpy_kj_per_mol": 408}
{"bond": "C-H", "radicals_formed": "CC(C)(C)C1[CH]CCC(O[N+](=O)[O-])C1 + [H]", "bond_dissociation_enthalpy_kj_per_mol": 414}
{"bond": "C-H", "radicals_formed": "CC(C)(C)C1C[CH]CC(O[N+](=O)[O-])C1 + [H]", "bond_dissociation_enthalpy_kj_per_mol": 414}
{"bond": "C-H", "radicals_formed": "CC(C)(C)C1[CH]C(O[N+](=O)[O-])CCC1 + [H]", "bond_dissociation_enthalpy_kj_per_mol": 417}
{"bond": "C-H", "radicals_formed": "CC(C)(C)C1CC[CH]C(O[N+](=O)[O-])C1 + [H]", "bond_dissociation_enthalpy_kj_per_mol": 417}
{"bond": "C-H", "radicals_formed": "[CH2]C(C)(C)C1CCCC(O[N+](=O)[O-])C1 + [H]", "bond_dissociation_enthalpy_kj_per_mol": 425}